# Conformers, computed (gas phase, atoms numbered as in the SMILES, hydrogens last, from a machine-learned potential, ±0.004 eV)

## CO[C@](O)(Cc1ccncc1)C(N)=O

| conformer | shape | ΔE (eV) |
| --- | --- | --- |
| 1 | C1-O2-C3-O4 -54°; O2-C3-O4-H18 128°; O2-C3-C5-C6 -58°; C3-C5-C6-C7 -107°; O2-C3-C12-N13 43°; hydrogen bond O4-H···O14 1.95 Å | 0.000 |
| 2 | C1-O2-C3-O4 -52°; O2-C3-O4-H18 126°; O2-C3-C5-C6 -174°; C3-C5-C6-C7 -79°; O2-C3-C12-N13 48°; hydrogen bond O4-H···O14 1.96 Å | 0.012 |
| 3 | C1-O2-C3-O4 -50°; O2-C3-O4-H18 126°; O2-C3-C5-C6 66°; C3-C5-C6-C7 88°; O2-C3-C12-N13 45°; hydrogen bond O4-H···O14 1.96 Å | 0.047 |
| 4 | C1-O2-C3-O4 49°; O2-C3-O4-H18 131°; O2-C3-C5-C6 -59°; C3-C5-C6-C7 -104°; O2-C3-C12-N13 33°; hydrogen bond O4-H···O14 2.01 Å | 0.075 |
| 5 | C1-O2-C3-O4 55°; O2-C3-O4-H18 115°; O2-C3-C5-C6 -168°; C3-C5-C6-C7 -80°; O2-C3-C12-N13 49°; hydrogen bond O4-H···O14 1.97 Å | 0.075 |

## COC(O)(Cc1ccncc1)OC

| conformer | shape | ΔE (eV) |
| --- | --- | --- |
| 1 | C1-O2-C3-O4 -54°; O2-C3-O4-H17 113°; O2-C3-C5-C6 -174°; C3-C5-C6-C7 -72°; O2-C3-O12-C13 54° | 0.000 |
| 2 | C1-O2-C3-O4 53°; O2-C3-O4-H17 -106°; O2-C3-C5-C6 -65°; C3-C5-C6-C7 -90°; O2-C3-O12-C13 -55° | 0.020 |
| 3 | C1-O2-C3-O4 170°; O2-C3-O4-H17 -11°; O2-C3-C5-C6 68°; C3-C5-C6-C7 -115°; O2-C3-O12-C13 61° | 0.059 |
| 4 | C1-O2-C3-O4 54°; O2-C3-O4-H17 -109°; O2-C3-C5-C6 -71°; C3-C5-C6-C7 17°; O2-C3-O12-C13 -57° | 0.094 |
| 5 | C1-O2-C3-O4 61°; O2-C3-O4-H17 -70°; O2-C3-C5-C6 -56°; C3-C5-C6-C7 -83°; O2-C3-O12-C13 -175° | 0.108 |